# Calculated tautomers (gas phase, 298.15 K, from a machine-learned potential, ±0.02 eV)

tautomer A: tautomer B, ΔH (A to B) (eV), ΔG (A to B) (eV), B at equilibrium (%)
N=c1cc(CO)cc[nH]1: Nc1cc(CO)ccn1, -0.562, -0.569, >99
O=CC1=CC2=CC=CC([N+](=O)[O-])C2=N1: O=Cc1cc2cccc([N+](=O)[O-])c2[nH]1, -1.966, -1.913, >99
O=[N+]([O-])c1cccc2c1=NC(=CO)C=2: O=Cc1cc2cccc([N+](=O)[O-])c2[nH]1, -1.269, -1.267, >99
O=CC1C=c2cccc([N+](=O)[O-])c2=N1: O=Cc1cc2cccc([N+](=O)[O-])c2[nH]1, -1.863, -1.820, >99
C#COc1c[nH]c(=O)s1: C#COc1cnc(O)s1, 0.354, 0.363, <1
OC=C1CCCC(=C(O)O)C1: O=CC1CCCC(C(=O)O)C1, -1.443, -1.410, >99
O=CC1CCCC(=C(O)O)C1: O=CC1CCCC(C(=O)O)C1, -1.072, -1.100, >99
O=C(O)C1CCCC(=CO)C1: O=CC1CCCC(C(=O)O)C1, -0.247, -0.288, >99
OC(O)=COC(O)=CCc1ccccc1: O=C(O)COC(=O)CCc1ccccc1, -2.206, -2.193, >99
O=C(CCc1ccccc1)OC=C(O)O: O=C(O)COC(=O)CCc1ccccc1, -1.075, -1.055, >99
O=C(O)COC(O)=CCc1ccccc1: O=C(O)COC(=O)CCc1ccccc1, -1.178, -1.168, >99
Fc1c[nH]nc1Br: Fc1cn[nH]c1Br, 0.038, 0.034, 21
C=CCC(N)C=C(N)O: C=CCC(N)CC(N)=O, -0.921, -0.915, >99
C=CCC(N)CC(=N)O: C=CCC(N)CC(N)=O, -0.502, -0.519, >99